## Conformers, calculated (gas phase, atoms numbered as in the SMILES, hydrogens last, machine-learned potential, ±0.1 kcal/mol)

### CN[C@H]1[C@@H](C(=O)OC)C[C@@H]1S(=O)(=O)C1(C=O)CCCC1

conformer  shape                                                                                            relative energy (kcal/mol)
1          C1-N2-C3-C4 71°; C3-C4-C5-O6 45°; C4-C5-O7-C8 179°; C9-C10-S11-O12 65°; C10-S11-C14-C15 65°      0.00
2          C1-N2-C3-C4 69°; C3-C4-C5-O6 50°; C4-C5-O7-C8 179°; C9-C10-S11-O12 -43°; C10-S11-C14-C15 -65°    1.26
3          C1-N2-C3-C4 70°; C3-C4-C5-O6 -113°; C4-C5-O7-C8 -178°; C9-C10-S11-O12 55°; C10-S11-C14-C15 -66°  1.38
4          C1-N2-C3-C4 68°; C3-C4-C5-O6 51°; C4-C5-O7-C8 178°; C9-C10-S11-O12 31°; C10-S11-C14-C15 60°      2.22
5          C1-N2-C3-C4 90°; C3-C4-C5-O6 85°; C4-C5-O7-C8 174°; C9-C10-S11-O12 -133°; C10-S11-C14-C15 62°    2.92

### CN[C@@H]1[C@H](C(C)(C)CC(N)=O)CCC[C@@H]1[C@@](C)(O)C(C)=O

conformer  shape                                                                                                                                                                                                                        relative energy (kcal/mol)
1          C1-N2-C3-C4 -108°; C3-C4-C5-C6 162°; C4-C5-C8-C9 160°; C5-C8-C9-N10 91°; C8-C9-N10-H36 173°; N2 on C3 axial; C5 on C4 equatorial; C16 on C15 equatorial; hydrogen bond N2-H···O18 2.06 Å; hydrogen bond O18-H···O21 1.91 Å   0.00
2          C1-N2-C3-C4 -112°; C3-C4-C5-C6 45°; C4-C5-C8-C9 -52°; C5-C8-C9-N10 113°; C8-C9-N10-H36 175°; N2 on C3 axial; C5 on C4 equatorial; C16 on C15 equatorial; hydrogen bond N2-H···O18 2.10 Å; hydrogen bond O18-H···O21 1.91 Å   0.47
3          C1-N2-C3-C4 -111°; C3-C4-C5-C6 -80°; C4-C5-C8-C9 170°; C5-C8-C9-N10 95°; C8-C9-N10-H36 -173°; N2 on C3 axial; C5 on C4 equatorial; C16 on C15 equatorial; hydrogen bond N2-H···O18 2.08 Å; hydrogen bond O18-H···O21 1.91 Å  1.58
4          C1-N2-C3-C4 -106°; C3-C4-C5-C6 38°; C4-C5-C8-C9 60°; C5-C8-C9-N10 -111°; C8-C9-N10-H36 -6°; N2 on C3 axial; C5 on C4 equatorial; C16 on C15 equatorial; hydrogen bond O18-H···O21 1.89 Å                                     2.28
5          C1-N2-C3-C4 -111°; C3-C4-C5-C6 168°; C4-C5-C8-C9 -52°; C5-C8-C9-N10 -82°; C8-C9-N10-H36 -6°; N2 on C3 axial; C5 on C4 equatorial; C16 on C15 equatorial; hydrogen bond N2-H···O11 2.21 Å                                     6.04

### CN[C@@H]1[C@H](C(C)(C)CC(N)=O)CCC[C@H]1[C@@](C)(O)C(C)=O

conformer  shape                                                                                                                                                                                                                   relative energy (kcal/mol)
1          C1-N2-C3-C4 -167°; C3-C4-C5-C6 -89°; C4-C5-C8-C9 -60°; C5-C8-C9-N10 -95°; C8-C9-N10-H36 13°; N2 on C3 axial; C5 on C4 equatorial; C16 on C15 axial; hydrogen bond O18-H···O21 2.07 Å                                    0.00
2          C1-N2-C3-C4 -166°; C3-C4-C5-C6 -86°; C4-C5-C8-C9 175°; C5-C8-C9-N10 101°; C8-C9-N10-H36 -171°; N2 on C3 axial; C5 on C4 equatorial; C16 on C15 axial; hydrogen bond O18-H···O21 1.91 Å                                  1.89
3          C1-N2-C3-C4 -159°; C3-C4-C5-C6 -71°; C4-C5-C8-C9 77°; C5-C8-C9-N10 -81°; C8-C9-N10-H36 -11°; N2 on C3 axial; C5 on C4 equatorial; C16 on C15 axial; hydrogen bond N10-H···O18 1.96 Å; hydrogen bond O18-H···O21 1.85 Å  3.00
4          C1-N2-C3-C4 -82°; C3-C4-C5-C6 -37°; C4-C5-C8-C9 -173°; C5-C8-C9-N10 -101°; C8-C9-N10-H36 -177°; N2 on C3 equatorial; C5 on C4 axial; C16 on C15 equatorial; hydrogen bond O18-H···O21 1.89 Å                            3.61
5          C1-N2-C3-C4 -157°; C3-C4-C5-C6 -178°; C4-C5-C8-C9 72°; C5-C8-C9-N10 -153°; C8-C9-N10-H36 -167°; hydrogen bond O18-H···O21 1.91 Å                                                                                        4.19

### CN[C@@H]1[C@@H](C)[C@](/C=C(/F)c2ncon2)(N(C)C)N1C

conformer  shape                                                                        relative energy (kcal/mol)
1          C1-N2-C3-C4 64°; C4-C6-C7-C8 -164°; C7-C8-C10-N11 103°; C4-C6-N15-C16 -69°   0.00
2          C1-N2-C3-C4 -72°; C4-C6-C7-C8 -162°; C7-C8-C10-N11 -76°; C4-C6-N15-C16 -68°  0.52
3          C1-N2-C3-C4 180°; C4-C6-C7-C8 -164°; C7-C8-C10-N11 103°; C4-C6-N15-C16 58°   3.47
4          C1-N2-C3-C4 -174°; C4-C6-C7-C8 89°; C7-C8-C10-N11 96°; C4-C6-N15-C16 -175°   4.47

### CN[C@@H]1[C@@H](C)[C@](/C=C(\F)c2ncon2)(N(C)C)N1C

conformer  shape                                                                       relative energy (kcal/mol)
1          C1-N2-C3-C4 66°; C4-C6-C7-C8 174°; C7-C8-C10-N11 0°; C4-C6-N15-C16 67°      0.00
2          C1-N2-C3-C4 -72°; C4-C6-C7-C8 173°; C7-C8-C10-N11 0°; C4-C6-N15-C16 67°     0.41
3          C1-N2-C3-C4 66°; C4-C6-C7-C8 159°; C7-C8-C10-N11 1°; C4-C6-N15-C16 -160°    1.82
4          C1-N2-C3-C4 -72°; C4-C6-C7-C8 173°; C7-C8-C10-N11 -179°; C4-C6-N15-C16 67°  2.19
5          C1-N2-C3-C4 -78°; C4-C6-C7-C8 -51°; C7-C8-C10-N11 1°; C4-C6-N15-C16 -173°   2.77

### CN[C@@H]1[C@@H](C)CC[C@H]1NN

conformer  shape                                                     relative energy (kcal/mol)
1          C1-N2-C3-C4 -171°; C7-C8-N9-N10 -171°; C8-N9-N10-H26 29°  0.00
2          C1-N2-C3-C4 -160°; C7-C8-N9-N10 -174°; C8-N9-N10-H26 83°  0.06
3          C1-N2-C3-C4 -162°; C7-C8-N9-N10 178°; C8-N9-N10-H26 -33°  0.86
4          C1-N2-C3-C4 -91°; C7-C8-N9-N10 -66°; C8-N9-N10-H26 -158°  0.92
5          C1-N2-C3-C4 -85°; C7-C8-N9-N10 68°; C8-N9-N10-H26 90°     0.97